Computed geometry (gas phase, Å, at the energy minimum)

CNN[C@@H]1CCC[C@@H]1NO, C6H15N3O

Rotational constants (GHz): 1.762, 1.122, 0.793

25
CNN[C@@H]1CCC[C@@H]1NO
H -2.4501 0.4630 0.1855
H 1.0475 1.5631 0.3742
H 1.1975 -0.7148 -0.7136
C 0.3166 -0.0836 -0.5588
H 0.1741 0.1986 -2.6727
C -2.0965 0.0538 -0.7595
H 3.0157 -0.1096 0.8565
C 2.5420 0.3139 1.7410
H 0.5594 -1.8736 1.5029
N 0.4713 0.7631 0.6214
H -2.9352 -0.4397 -1.2483
N -1.1434 -1.5300 0.8495
H 2.7796 1.3839 1.7848
H 2.9619 -0.1724 2.6198
C 0.0127 0.7900 -1.7711
C -0.9597 -0.9298 -0.4613
H -1.9627 -2.1265 0.8208
C -1.4741 1.1635 -1.6353
H 0.6701 1.6585 -1.8333
H -1.9538 1.2357 -2.6097
H -1.5823 2.1310 -1.1495
H 0.6683 0.3704 2.5421
N 1.1102 0.0552 1.6894
H -0.8928 -1.6959 -1.2448
O -0.0762 -2.4677 1.0701

CNN[C@@H]1CSCS[C@@]1(F)C(=O)O[C@H](C)[C@@H](O)c1nccnn1, C12H18FN5O3S2

Rotational constants (GHz): 0.276, 0.211, 0.199

41
CNN[C@@H]1CSCS[C@@]1(F)C(=O)O[C@H](C)[C@@H](O)c1nccnn1
C 1.3235 1.7399 2.3359
H -2.8114 2.3357 0.0155
H -3.9523 -1.7428 1.8504
S 2.1545 -2.1193 -1.6055
H 1.6107 3.6991 0.5917
C -2.9567 -2.1543 1.6952
H 0.8376 -0.3409 -2.5363
C -1.8541 1.8517 -1.8652
H -2.7460 1.5451 -2.3910
N -0.7243 1.8119 -2.5539
H -3.0208 -2.9331 0.9380
H 3.0871 1.5966 1.0970
C -1.8816 2.2766 -0.5349
H -2.1092 -0.3369 1.9169
C 1.2870 -1.8517 -0.0283
H 1.6124 0.9028 2.9654
C 1.6780 2.7742 0.0154
C 2.0042 1.6313 0.9891
S -0.6248 -2.2568 -2.8324
N -2.0762 -1.0864 1.2380
H 2.3659 2.5260 -1.7610
C 1.9793 -0.7432 0.7660
O 2.6963 2.9118 -0.9395
H 0.2423 1.7561 2.2221
N 0.3980 2.1536 -1.9217
F 1.4349 -3.0162 0.6995
H -0.5856 -2.3855 1.6649
O 2.7704 -0.9172 1.6471
N -0.7070 -1.4946 1.1937
H -0.3346 -0.5813 -0.6040
N -0.7725 2.6232 0.0926
H 1.4214 -1.4971 -3.7301
C -0.2090 -1.5723 -0.1728
H -0.5674 -3.6043 -0.8235
H -2.6193 -2.6116 2.6326
C -0.8964 -2.5949 -1.0685
O 1.5741 0.4403 0.2954
C 0.9654 -1.3999 -2.7463
C 0.3422 2.5181 -0.6467
H -1.9713 -2.5176 -0.9232
H 1.6352 2.6640 2.8223

CNNCc1cnnc(C)c1, C7H12N4

Rotational constants (GHz): 1.835, 0.699, 0.548

23
CNNCc1cnnc(C)c1
H 0.8071 -0.2308 -2.5032
C -0.7689 -0.4692 0.4250
H -0.7219 0.5558 0.7645
H 1.7913 3.4367 -0.2522
N -0.8981 -3.1027 -0.3522
N 1.6680 1.3418 -0.6673
H 2.8891 2.3743 0.6527
H 1.1631 2.4069 1.0419
H -2.5539 -0.7230 2.7229
H -1.6509 -2.1486 3.2481
N 0.3967 1.4731 -1.2966
H 0.4251 2.1901 -2.0161
H 2.4007 1.3233 -1.3719
H -0.2310 -2.5058 -2.1791
C -0.5014 -2.1556 -1.1901
H -0.8628 -0.5585 3.1816
C -1.1768 -1.4984 1.2814
C -1.5821 -1.2162 2.6957
C -0.4187 -0.7992 -0.8615
C 1.8884 2.4587 0.2335
N -1.2384 -2.7728 0.8962
H -0.8324 0.4103 -2.5609
C 0.0078 0.2097 -1.8923

CNNc1c(CC(F)F)ccc(S(C)(=O)=O)c1CC=O, C12H16F2N2O3S

Rotational constants (GHz): 0.453, 0.206, 0.159

36
CNNc1c(CC(F)F)ccc(S(C)(=O)=O)c1CC=O
H 1.1000 -3.3673 -1.0011
C 0.7695 -0.5797 1.3524
C 0.6216 1.0804 -2.7406
H -0.1012 3.7354 -1.5821
H 2.2145 -2.1227 1.0184
S -1.6397 3.0875 0.0963
H -1.0407 -0.1536 -2.2953
O -2.6339 2.7678 -0.8885
H -0.7514 2.2168 2.5452
C 0.4385 -0.4396 -0.0096
H -1.6245 -2.3101 -0.8055
H 0.5756 0.2601 3.3039
H 1.0641 2.0827 -2.6041
C -0.6178 0.7842 -1.9340
O 1.1462 0.2839 -3.4827
C -0.6944 1.6331 0.4922
C 1.6395 -1.7046 1.8400
H -0.8796 -2.7975 -2.3436
C -0.2929 0.6787 -0.4592
C 0.3279 0.3749 2.2578
C -0.4628 4.1711 -0.6552
H 0.3501 4.3469 0.0435
H 0.7668 -1.1636 -1.8878
H -1.0013 5.0944 -0.8582
C -0.8846 -2.9670 -1.2611
C -0.4032 1.4769 1.8412
H -1.3509 1.5697 -2.1018
H 2.3309 -1.3299 2.5958
F 1.7066 -3.8358 2.8095
H -1.1761 -3.9977 -1.0674
N 0.4113 -2.7224 -0.6369
F 0.3060 -2.3874 3.6553
N 0.9000 -1.4143 -0.9157
O -2.0386 3.6914 1.3314
H 0.0660 -3.2211 1.8612
C 0.8584 -2.8218 2.4861

CNNc1cc(C#N)n([C@@H](O)OC(C)=O)c1COc1c[nH]c(O)c1, C14H17N5O5

Rotational constants (GHz): 0.296, 0.203, 0.155

41
CNNc1cc(C#N)n([C@@H](O)OC(C)=O)c1COc1c[nH]c(O)c1
H 0.7277 1.7504 -2.3365
N -0.1393 -2.2958 -3.0385
C 1.3736 1.5319 1.8288
C 2.8206 0.3660 -2.5296
C 0.0036 -2.4813 -1.7085
O -2.0550 1.8202 2.2281
H -2.5764 -2.5437 1.7854
C 2.0698 1.8340 0.6822
H -0.8442 -0.6635 -4.2669
C -2.2094 -0.8869 3.0716
C -0.3806 -1.3475 -1.0347
H -2.0359 0.5924 -0.0298
C 1.1382 1.8193 -0.3835
H -1.9555 2.2373 -0.6599
C -0.6336 -1.0204 -3.2772
O -1.3123 -0.3862 2.1977
C -0.1022 1.4972 0.1340
H 0.6566 -3.6211 -0.3488
O 0.4717 -3.6822 -1.2874
H -0.5678 1.0705 3.4414
H -1.5614 -2.8960 3.1810
H 3.0358 2.3791 -2.8153
C -0.7794 -0.4261 -2.0536
H 3.8391 0.1540 -2.8506
H -0.3630 -1.1985 0.0305
O -2.7371 -0.2120 3.9226
C -1.4087 1.3005 -0.5719
H 3.1219 2.0390 0.6092
H 2.1282 0.1442 -3.3497
H -3.3065 -2.6670 3.4131
H 0.0602 -2.9931 -3.7296
O -1.2154 0.8604 -1.9088
C 1.8312 1.4152 3.1624
N 0.0476 1.3348 1.5000
C -0.9673 1.0039 2.4303
N 1.4327 2.1336 -1.7147
N 2.7512 1.7509 -2.0778
H -2.6751 1.6180 2.9407
H 2.5740 -0.2889 -1.6947
N 2.1822 1.3040 4.2631
C -2.4401 -2.3467 2.8462